Reaction thermochemistry, computed (isolated molecules, 298.15 K, ±2 kJ/mol)

reaction: type | ΔH (kJ/mol) | ΔG (kJ/mol)
COC(=O)OCCCl + methane, C -> CCOC(=O)OC + chloromethane, CCl: exchange of groups with methane | 11 | 5
COC(=O)OCCF + methane, C -> CCOC(=O)OC + fluoromethane, CF: exchange of groups with methane | 16 | 10
COC(=O)OCCN + methane, C -> ethylamine, CCN + dimethyl carbonate, COC(=O)OC: exchange of groups with methane | 25 | 18
COC(=O)OCCl + water, O -> methanol, CO + O=C(O)OCCl: hydrolysis of the C(=O)-O bond | 21 | 17